**Conformers, computed (isolated molecules, atoms numbered as in the SMILES, hydrogens last, ±0.4 kJ/mol)**

C=C[C@@H]1C[C@@H](C(N)=O)CC[C@@H]1CN

conformer,shape,relative energy (kJ/mol)
1,C1-C2-C3-C4 -111°; C4-C5-C6-N7 -110°; C5-C6-N7-H21 176°; C10-C11-C12-N13 179°; C11-C12-N13-H30 -53°; C2 on C3 axial; C6 on C5 equatorial; C12 on C11 equatorial,0.0
2,C1-C2-C3-C4 -114°; C4-C5-C6-N7 -117°; C5-C6-N7-H21 2°; C10-C11-C12-N13 65°; C11-C12-N13-H30 69°; C2 on C3 axial; C6 on C5 equatorial; C12 on C11 equatorial,1.2
3,C1-C2-C3-C4 -9°; C4-C5-C6-N7 -128°; C5-C6-N7-H21 -176°; C10-C11-C12-N13 69°; C11-C12-N13-H30 68°; C2 on C3 axial; C6 on C5 equatorial; C12 on C11 equatorial,4.8
4,C1-C2-C3-C4 0°; C4-C5-C6-N7 -176°; C5-C6-N7-H21 172°; C10-C11-C12-N13 59°; C11-C12-N13-H30 -73°; C2 on C3 equatorial; C6 on C5 axial; C12 on C11 axial,10.1
5,C1-C2-C3-C4 117°; C4-C5-C6-N7 -131°; C5-C6-N7-H21 -2°; C10-C11-C12-N13 66°; C11-C12-N13-H30 68°; C2 on C3 axial; C6 on C5 equatorial; C12 on C11 equatorial,11.7

C=C[C@@H]1C[C@@H](C(N)=O)CC[C@H]1CN

conformer,shape,relative energy (kJ/mol)
1,C1-C2-C3-C4 -119°; C4-C5-C6-N7 -37°; C5-C6-N7-H21 15°; C10-C11-C12-N13 65°; C11-C12-N13-H30 169°; C2 on C3 equatorial; C6 on C5 axial; C12 on C11 equatorial,0.0
2,C1-C2-C3-C4 106°; C4-C5-C6-N7 178°; C5-C6-N7-H21 8°; C10-C11-C12-N13 -68°; C11-C12-N13-H30 171°; C2 on C3 equatorial; C6 on C5 axial; C12 on C11 equatorial,6.9
3,C1-C2-C3-C4 8°; C4-C5-C6-N7 -176°; C5-C6-N7-H21 173°; C10-C11-C12-N13 68°; C11-C12-N13-H30 -59°; C2 on C3 equatorial; C6 on C5 axial; C12 on C11 equatorial,7.1
4,C1-C2-C3-C4 12°; C4-C5-C6-N7 -179°; C5-C6-N7-H21 11°; C10-C11-C12-N13 -56°; C11-C12-N13-H30 78°; C2 on C3 equatorial; C6 on C5 axial; C12 on C11 equatorial,7.7
5,C1-C2-C3-C4 16°; C4-C5-C6-N7 -48°; C5-C6-N7-H21 -11°; C10-C11-C12-N13 -62°; C11-C12-N13-H30 173°; C2 on C3 equatorial; C6 on C5 axial; C12 on C11 equatorial,9.4

C=C[C@@H]1C[C@H](C(N)=O)CC[C@@H]1CN

conformer,shape,relative energy (kJ/mol)
1,C1-C2-C3-C4 2°; C4-C5-C6-N7 129°; C5-C6-N7-H21 -4°; C10-C11-C12-N13 62°; C11-C12-N13-H30 70°; C2 on C3 equatorial; C6 on C5 equatorial; C12 on C11 axial,0.0
2,C1-C2-C3-C4 4°; C4-C5-C6-N7 126°; C5-C6-N7-H21 4°; C10-C11-C12-N13 158°; C11-C12-N13-H30 -55°; C2 on C3 equatorial; C6 on C5 equatorial; C12 on C11 axial,3.9
3,C1-C2-C3-C4 -127°; C4-C5-C6-N7 124°; C5-C6-N7-H21 2°; C10-C11-C12-N13 149°; C11-C12-N13-H30 -62°; C2 on C3 equatorial; C6 on C5 equatorial; C12 on C11 axial,6.9
4,C1-C2-C3-C4 -1°; C4-C5-C6-N7 115°; C5-C6-N7-H21 -177°; C10-C11-C12-N13 144°; C11-C12-N13-H30 -72°; C2 on C3 equatorial; C6 on C5 equatorial; C12 on C11 axial,8.5
5,C1-C2-C3-C4 4°; C4-C5-C6-N7 -38°; C5-C6-N7-H21 -172°; C10-C11-C12-N13 -69°; C11-C12-N13-H30 -84°; hydrogen bond N7-H···N13 2.12 Å,14.0

C=C[C@@H]1C[C@H](C(N)=O)CC[C@H]1CN

conformer,shape,relative energy (kJ/mol)
1,C1-C2-C3-C4 -115°; C4-C5-C6-N7 117°; C5-C6-N7-H21 -178°; C10-C11-C12-N13 -61°; C11-C12-N13-H30 75°; C2 on C3 equatorial; C6 on C5 equatorial; C12 on C11 equatorial,0.0
2,C1-C2-C3-C4 -113°; C4-C5-C6-N7 119°; C5-C6-N7-H21 178°; C10-C11-C12-N13 -159°; C11-C12-N13-H30 168°; C2 on C3 equatorial; C6 on C5 equatorial; C12 on C11 equatorial,2.1
3,C1-C2-C3-C4 10°; C4-C5-C6-N7 128°; C5-C6-N7-H21 -180°; C10-C11-C12-N13 67°; C11-C12-N13-H30 77°; C2 on C3 equatorial; C6 on C5 equatorial; C12 on C11 equatorial,4.2
4,C1-C2-C3-C4 -113°; C4-C5-C6-N7 -66°; C5-C6-N7-H21 -2°; C10-C11-C12-N13 68°; C11-C12-N13-H30 80°; C2 on C3 equatorial; C6 on C5 equatorial; C12 on C11 equatorial,4.2
5,C1-C2-C3-C4 -112°; C4-C5-C6-N7 -64°; C5-C6-N7-H21 10°; C10-C11-C12-N13 -61°; C11-C12-N13-H30 -58°; C2 on C3 equatorial; C6 on C5 equatorial; C12 on C11 equatorial,7.2

CC(=O)Oc1cocc1S

conformer,shape,relative energy (kJ/mol)
1,C1-C2-O4-C5 178°; C2-O4-C5-C6 122°; C8-C9-S10-H16 -117°,0.0
2,C1-C2-O4-C5 -180°; C2-O4-C5-C6 0°; C8-C9-S10-H16 178°,2.8
3,C1-C2-O4-C5 180°; C2-O4-C5-C6 1°; C8-C9-S10-H16 0°,5.4
4,C1-C2-O4-C5 174°; C2-O4-C5-C6 111°; C8-C9-S10-H16 99°,5.6
5,C1-C2-O4-C5 -6°; C2-O4-C5-C6 105°; C8-C9-S10-H16 133°,19.1

Cc1ccc2ncn(C(=O)c3ncncn3)c2c1

conformer,shape,relative energy (kJ/mol)
1,C7-N8-C9-O10 175°; N8-C9-C11-N12 -53°,0.0
2,C7-N8-C9-O10 4°; N8-C9-C11-N12 84°,6.5
3,C7-N8-C9-O10 -6°; N8-C9-C11-N12 104°,6.6